**Isomers (computed, isolated molecules, 298.15 K, from a machine-learned potential, ±0.01 eV)**

C7H8O5:

isomer: relative enthalpy (eV)
- CC(=O)[C@H]1COC(=O)[C@@H]1C(=O)O: 0.000
- CC(=O)[C@H]1COC(=O)[C@H]1C(=O)O: 0.068

C7H9F3O3:

- CC(=O)O[C@H](CC(F)(F)F)[C@@H]1CO1: 0.000
- CC(=O)O[C@H](CC(F)(F)F)[C@H]1CO1: 0.033